## Reaction enthalpies from bond strengths, computed (gas phase, 298.15 K, bond dissociation enthalpies in kcal/mol, from a machine-learned potential, ±0.5 kcal/mol)

C#CCN=CCO + CCl (chloromethane) -> CO (methanol) + C#CCN=CCCl
Broken: O-C in C#CCN=CCO 85.1, C-Cl in CCl (chloromethane) 83.6
Formed: O-C in CO (methanol) 91.8, C-Cl in C#CCN=CCCl 72.2
ΔH = 168.7 - 164.0 = 4.7 kcal/mol

C=CCC=NCC(C)=O + Br (hydrogen bromide) -> C=CBr + CC=NCC(C)=O
Broken: C-C in C=CCC=NCC(C)=O 88.9, Br-H in Br (hydrogen bromide) 87.2
Formed: C-Br in C=CBr 79.8, C-H in CC=NCC(C)=O 90.9
ΔH = 176.1 - 170.7 = 5.4 kcal/mol

C=CCC=NCC=C + C (methane) -> C=CC (propene) + C=CCC=NC
Broken: C-C in C=CCC=NCC=C 88.6, C-H in C (methane) 104.7
Formed: C-C in C=CC (propene) 101.1, C-H in C=CCC=NC 89.1
ΔH = 193.3 - 190.2 = 3.1 kcal/mol